## Conformers (computed, gas phase, atoms numbered as in the SMILES, hydrogens last, from a machine-learned potential, ±0.004 eV)

### c1nonc1S[C@@H]1CCS[C@@H]2CC[C@H]3NCNC[C@@]321

conformer	shape	relative energy (eV)
1	N4-C5-S6-C7 -1°; C5-S6-C7-C8 -79°; S6 on C7 equatorial; C12 on C11 equatorial; C18 on C19 axial; C14 on C19 equatorial; C13 on C14 equatorial; C7 on C19 axial; C11 on C19 equatorial	0.000
2	N4-C5-S6-C7 -5°; C5-S6-C7-C8 -74°; S6 on C7 equatorial; C12 on C11 equatorial; C18 on C19 axial; C14 on C19 equatorial; C13 on C14 equatorial; C7 on C19 axial; C11 on C19 equatorial	0.077
3	N4-C5-S6-C7 109°; C5-S6-C7-C8 -78°; S6 on C7 equatorial; C12 on C11 equatorial; C18 on C19 axial; C14 on C19 equatorial; C13 on C14 equatorial; C7 on C19 axial; C11 on C19 equatorial	0.130

### c1nonc1S[C@@H]1CCS[C@H]2CC[C@H]3NCNC[C@@]231

conformer	shape	relative energy (eV)
1	N4-C5-S6-C7 -5°; C5-S6-C7-C8 -136°	0.000
2	N4-C5-S6-C7 20°; C5-S6-C7-C8 -142°	0.049
3	N4-C5-S6-C7 4°; C5-S6-C7-C8 -81°	0.096
4	N4-C5-S6-C7 88°; C5-S6-C7-C8 -68°	0.127

### c1nsc(CCC2CCCCC2)n1

conformer	shape	relative energy (eV)
1	S3-C4-C5-C6 114°; C4-C5-C6-C7 -59°; C5-C6-C7-C8 175°; C6 on C7 equatorial	0.000
2	S3-C4-C5-C6 117°; C4-C5-C6-C7 -175°; C5-C6-C7-C8 175°; C6 on C7 equatorial	0.033
3	S3-C4-C5-C6 -141°; C4-C5-C6-C7 81°; C5-C6-C7-C8 173°; C6 on C7 equatorial	0.058
4	S3-C4-C5-C6 100°; C4-C5-C6-C7 178°; C5-C6-C7-C8 -63°; C6 on C7 equatorial	0.063
5	S3-C4-C5-C6 116°; C4-C5-C6-C7 -61°; C5-C6-C7-C8 176°; C6 on C7 axial	0.078

### c1nsc(CCCc2ncns2)n1

conformer	shape	relative energy (eV)
1	S3-C4-C5-C6 -124°; C4-C5-C6-C7 62°; C5-C6-C7-C8 62°; C6-C7-C8-N9 55°	0.000
2	S3-C4-C5-C6 108°; C4-C5-C6-C7 -61°; C5-C6-C7-C8 -64°; C6-C7-C8-N9 71°	0.001
3	S3-C4-C5-C6 -86°; C4-C5-C6-C7 -64°; C5-C6-C7-C8 77°; C6-C7-C8-N9 31°	0.036
4	S3-C4-C5-C6 -121°; C4-C5-C6-C7 -179°; C5-C6-C7-C8 -68°; C6-C7-C8-N9 81°	0.055
5	S3-C4-C5-C6 122°; C4-C5-C6-C7 179°; C5-C6-C7-C8 -65°; C6-C7-C8-N9 85°	0.062

### c1nsc(CO[C@@]23CSCSC[C@@H]2CCO3)n1

conformer	shape	relative energy (eV)
1	S3-C4-C5-O6 14°; C4-C5-O6-C7 -172°; C5-O6-C7-C8 61°	0.000
2	S3-C4-C5-O6 -8°; C4-C5-O6-C7 139°; C5-O6-C7-C8 67°	0.003
3	S3-C4-C5-O6 8°; C4-C5-O6-C7 -162°; C5-O6-C7-C8 75°	0.009
4	S3-C4-C5-O6 -10°; C4-C5-O6-C7 151°; C5-O6-C7-C8 58°	0.015
5	S3-C4-C5-O6 7°; C4-C5-O6-C7 113°; C5-O6-C7-C8 167°	0.042

### c1nsc(COc2cn[nH]n2)n1

conformer	shape	relative energy (eV)
1	S3-C4-C5-O6 0°; C4-C5-O6-C7 180°; C5-O6-C7-C8 180°	0.000
2	S3-C4-C5-O6 68°; C4-C5-O6-C7 -80°; C5-O6-C7-C8 179°	0.008
3	S3-C4-C5-O6 30°; C4-C5-O6-C7 73°; C5-O6-C7-C8 0°	0.101

17
c1nsc(COc2cn[nH]n2)n1 conformer 1, 0.000 eV
C -2.0684 -0.5842 3.4242
N -2.8459 0.3575 2.9442
S -2.2268 0.8121 1.4874
C -0.9372 -0.3035 1.6031
C 0.1217 -0.4759 0.5705
O -0.1692 0.4421 -0.4765
C 0.7000 0.4182 -1.4986
C 0.6489 1.2145 -2.6519
N 1.6893 0.8865 -3.4139
N 2.3006 -0.0530 -2.7212
N 1.7530 -0.3842 -1.5527
N -0.9797 -0.9957 2.7118
H -2.2884 -1.0318 4.3809
H 0.1218 -1.4991 0.1933
H 1.1043 -0.2710 0.9969
H -0.0575 1.9683 -2.9434
H 3.1335 -0.5009 -3.0541

17
c1nsc(COc2cn[nH]n2)n1 conformer 2, 0.008 eV
C 2.3026 0.8734 2.4893
N 1.9928 -0.3924 2.6408
S 1.1760 -0.8657 1.2930
C 1.2846 0.6895 0.5802
C 0.7437 1.1071 -0.7529
O -0.6847 1.1266 -0.7767
C -1.2671 -0.0685 -0.9402
C -2.6458 -0.3246 -0.9862
N -2.8083 -1.6334 -1.1621
N -1.5779 -2.1005 -1.2101
N -0.5986 -1.2049 -1.0818
N 1.9293 1.5297 1.3542
H 2.8478 1.3956 3.2602
H 1.1159 0.4629 -1.5484
H 1.0517 2.1334 -0.9209
H -3.4780 0.3485 -0.9070
H -1.3841 -3.0766 -1.3313

17
c1nsc(COc2cn[nH]n2)n1 conformer 3, 0.101 eV
C 2.6682 -1.5793 0.8116
N 3.0512 -0.3875 1.2037
S 1.6922 0.4858 1.5281
C 0.6649 -0.8166 1.1124
C -0.8295 -0.7666 1.1956
O -1.3254 0.5432 0.9838
C -1.2592 0.9593 -0.2981
C -0.7865 0.3206 -1.4563
N -0.9513 1.1655 -2.4773
N -1.4888 2.2253 -1.9134
N -1.6995 2.1710 -0.6041
N 1.3366 -1.8740 0.7354
H 3.4027 -2.3222 0.5422
H -1.1533 -1.0409 2.1967
H -1.2514 -1.4774 0.4834
H -0.3464 -0.6490 -1.5999
H -1.7245 3.0431 -2.4438